Calculated geometry and vibrations (isolated molecules, Å, at the energy minimum)

**CC[C@@H](OC(C)(C)C)[C@@H]1CCO1, C10H20O2**

32
C10H20O2
C -0.510 -2.862 -0.043
C -1.434 -1.677 0.207
C -0.887 -0.344 -0.299
O 0.344 -0.032 0.334
C 0.360 1.039 1.291
C 1.790 1.038 1.801
C 0.045 2.373 0.626
C -0.604 0.763 2.439
C -0.673 -0.341 -1.800
C 0.681 -0.837 -2.336
C 0.887 0.615 -2.775
O -0.421 0.993 -2.295
H 0.476 -2.673 0.377
H -0.911 -3.763 0.420
H -0.392 -3.063 -1.107
H -1.620 -1.580 1.277
H -2.404 -1.851 -0.267
H -1.627 0.436 -0.099
H 2.479 1.209 0.974
H 2.026 0.078 2.257
H 1.931 1.825 2.542
H 0.152 3.178 1.353
H 0.729 2.550 -0.203
H -0.969 2.405 0.232
H -0.372 -0.193 2.906
H -0.517 1.547 3.191
H -1.639 0.746 2.098
H -1.551 -0.772 -2.290
H 0.607 -1.556 -3.147
H 1.368 -1.188 -1.576
H 0.983 0.787 -3.847
H 1.673 1.151 -2.242

Vibrational wavenumbers, cm⁻¹: 50, 65, 79, 101, 109, 161, 203, 214, 236, 249, 266, 289, 295, 316, 354, 375, 417, 457, 494, 551, 623, 756, 783, 801, 813, 874, 910, 918, 923, 935, 956, 960, 997, 1032, 1034, 1045, 1050, 1056, 1094, 1120, 1136, 1174, 1176, 1233, 1236, 1267, 1268, 1274, 1294, 1306, 1330, 1366, 1376, 1393, 1400, 1403, 1412, 1419, 1428, 1478, 1481, 1486, 1488, 1492, 1504, 1508, 1509, 1517, 1521, 1532, 3028, 3030, 3035, 3039, 3042, 3043, 3044, 3047, 3086, 3091, 3102, 3113, 3116, 3118, 3119, 3124, 3126, 3126, 3134, 3171
Zero-point energy: 7.879 eV
Entropy at 298.15 K (vibrations below 60 cm^-1 counted as 60): 486.2 J/(mol K)
Rotational constants (GHz): 1.121, 0.796, 0.588

**CC[C@@H](OC(C)(C)C)[C@H]1CCO1, C10H20O2**

32
C10H20O2
C 1.192 1.728 -1.835
C -0.023 0.814 -1.805
C 0.018 -0.195 -0.668
O -0.101 0.500 0.568
C 0.793 0.163 1.641
C 2.225 0.556 1.297
C 0.721 -1.316 2.000
C 0.289 1.004 2.801
C -1.110 -1.217 -0.741
C -2.543 -0.687 -0.889
C -2.499 -1.348 -2.272
O -1.174 -1.873 -2.030
H 1.134 2.421 -2.672
H 2.114 1.154 -1.941
H 1.259 2.310 -0.918
H -0.100 0.259 -2.741
H -0.926 1.417 -1.702
H 0.966 -0.741 -0.722
H 2.283 1.620 1.076
H 2.881 0.340 2.141
H 2.599 0.003 0.436
H -0.301 -1.598 2.250
H 1.354 -1.512 2.866
H 1.072 -1.947 1.184
H 0.911 0.849 3.682
H 0.313 2.059 2.533
H -0.737 0.731 3.042
H -0.986 -1.949 0.056
H -2.649 0.393 -0.875
H -3.254 -1.129 -0.198
H -3.217 -2.149 -2.444
H -2.505 -0.662 -3.120

Vibrational wavenumbers, cm⁻¹: 44, 54, 73, 98, 119, 186, 198, 219, 221, 251, 285, 293, 308, 313, 355, 373, 400, 464, 497, 524, 593, 744, 785, 786, 805, 875, 906, 922, 930, 936, 958, 959, 1011, 1029, 1038, 1046, 1051, 1054, 1089, 1134, 1150, 1170, 1196, 1221, 1236, 1261, 1270, 1282, 1292, 1310, 1323, 1351, 1376, 1390, 1401, 1405, 1413, 1425, 1426, 1479, 1486, 1491, 1492, 1502, 1503, 1507, 1509, 1517, 1526, 1537, 3016, 3036, 3039, 3041, 3042, 3045, 3046, 3078, 3093, 3094, 3103, 3111, 3113, 3118, 3121, 3126, 3128, 3129, 3134, 3160
Zero-point energy: 7.882 eV
Entropy at 298.15 K (vibrations below 60 cm^-1 counted as 60): 487.0 J/(mol K)
Rotational constants (GHz): 1.353, 0.624, 0.512

**O=C(O)CCSCc1ccc(F)cc1, C10H11FO2S**

25
C10H11FO2S
O 1.686 -1.028 1.680
C 1.058 -1.027 2.709
O 1.641 -1.186 3.910
C -0.435 -0.904 2.826
C -1.081 -0.262 1.610
S -0.739 1.510 1.453
C 0.572 1.549 0.189
C 0.171 0.919 -1.111
C 0.727 -0.297 -1.503
C 0.353 -0.901 -2.702
C -0.583 -0.266 -3.494
F -0.951 -0.839 -4.654
C -1.158 0.942 -3.137
C -0.776 1.527 -1.937
H 2.586 -1.297 3.744
H -0.670 -0.354 3.735
H -0.817 -1.920 2.963
H -0.773 -0.757 0.690
H -2.162 -0.355 1.689
H 0.760 2.616 0.061
H 1.471 1.083 0.581
H 1.452 -0.778 -0.861
H 0.775 -1.842 -3.019
H -1.885 1.403 -3.789
H -1.224 2.464 -1.633

Vibrational wavenumbers, cm⁻¹: 29, 45, 47, 56, 98, 121, 158, 210, 287, 310, 332, 371, 422, 425, 480, 490, 525, 539, 615, 643, 659, 680, 706, 749, 773, 795, 833, 855, 857, 893, 936, 962, 974, 983, 1036, 1062, 1109, 1156, 1177, 1179, 1210, 1232, 1248, 1263, 1278, 1319, 1324, 1327, 1342, 1434, 1447, 1462, 1467, 1476, 1552, 1644, 1658, 1810, 3036, 3067, 3070, 3111, 3126, 3141, 3182, 3193, 3214, 3215, 3768
Zero-point energy: 5.281 eV
Entropy at 298.15 K (vibrations below 60 cm^-1 counted as 60): 490.7 J/(mol K)
Rotational constants (GHz): 1.202, 0.305, 0.272

**C=C/C=C\O[C@@H](C=C)B(O)O, C7H11BO3**

22
C7H11BO3
C 1.467 -3.044 -2.278
C 0.943 -2.006 -1.612
C -0.236 -2.103 -0.775
C -0.793 -1.070 -0.130
O -0.312 0.198 -0.247
C -0.892 1.158 0.643
C -0.358 1.042 2.040
C 0.625 0.225 2.411
B -0.605 2.594 0.022
O 0.068 2.723 -1.146
O -1.059 3.683 0.692
H 1.017 -4.026 -2.225
H 2.352 -2.933 -2.886
H 1.416 -1.035 -1.684
H -0.707 -3.069 -0.653
H -1.663 -1.182 0.506
H -1.980 1.006 0.669
H -0.819 1.711 2.757
H 0.970 0.209 3.434
H 1.101 -0.442 1.707
H 0.306 1.856 -1.488
H -0.840 4.502 0.242

Vibrational wavenumbers, cm⁻¹: 23, 51, 77, 85, 116, 127, 179, 212, 290, 310, 353, 402, 409, 489, 525, 587, 604, 648, 653, 684, 752, 789, 870, 913, 922, 927, 938, 957, 1008, 1022, 1024, 1026, 1059, 1081, 1158, 1201, 1223, 1275, 1315, 1316, 1333, 1400, 1408, 1451, 1465, 1477, 1646, 1688, 1707, 2984, 3148, 3156, 3170, 3170, 3174, 3198, 3244, 3250, 3819, 3858
Zero-point energy: 4.795 eV
Entropy at 298.15 K (vibrations below 60 cm^-1 counted as 60): 461.1 J/(mol K)
Rotational constants (GHz): 1.855, 0.567, 0.482

**c1n[nH]c(OC[C@@H]2CC[C@@H]3CCNCC[C@@H]3C2)n1, C13H22N4O**

40
C13H22N4O
C -0.524 0.411 -5.043
N -1.538 -0.392 -5.273
N -2.170 -0.392 -4.065
C -1.504 0.398 -3.208
O -1.935 0.548 -1.963
C -1.125 1.426 -1.156
C -1.649 1.367 0.264
C -0.843 2.311 1.158
C 0.553 1.770 1.443
C 0.528 0.374 2.067
C 1.967 -0.067 2.373
C 2.231 -1.568 2.453
N 2.484 -2.140 1.133
C 1.304 -2.413 0.324
C 0.504 -1.157 -0.003
C -0.271 -0.619 1.210
C -1.651 -0.038 0.870
N -0.450 0.932 -3.780
H 0.199 0.637 -5.807
H -3.008 -0.921 -3.913
H -0.088 1.110 -1.242
H -1.205 2.436 -1.559
H -2.684 1.716 0.229
H -1.379 2.429 2.103
H -0.782 3.303 0.704
H 1.141 1.736 0.521
H 1.085 2.450 2.113
H -0.014 0.455 3.018
H 2.638 0.323 1.604
H 2.268 0.400 3.313
H 3.136 -1.725 3.039
H 1.413 -2.077 2.986
H 3.006 -2.999 1.240
H 1.651 -2.870 -0.603
H 0.623 -3.130 0.810
H 1.185 -0.411 -0.419
H -0.206 -1.416 -0.793
H -0.477 -1.491 1.839
H -2.225 0.020 1.800
H -2.186 -0.727 0.215

Vibrational wavenumbers, cm⁻¹: 16, 33, 56, 88, 115, 124, 173, 220, 228, 263, 278, 310, 316, 330, 343, 380, 413, 414, 473, 477, 498, 523, 528, 588, 673, 682, 738, 748, 766, 789, 819, 832, 849, 882, 898, 900, 934, 953, 968, 985, 995, 999, 1025, 1035, 1040, 1056, 1078, 1092, 1098, 1107, 1109, 1128, 1144, 1160, 1190, 1207, 1223, 1225, 1237, 1259, 1264, 1270, 1295, 1299, 1312, 1318, 1324, 1335, 1344, 1352, 1366, 1371, 1381, 1389, 1393, 1397, 1410, 1421, 1431, 1438, 1455, 1478, 1483, 1490, 1495, 1496, 1504, 1508, 1511, 1522, 1555, 1626, 2927, 2946, 2986, 3007, 3020, 3022, 3024, 3027, 3030, 3037, 3060, 3061, 3071, 3071, 3072, 3076, 3079, 3080, 3140, 3272, 3539, 3692
Zero-point energy: 9.701 eV
Entropy at 298.15 K (vibrations below 60 cm^-1 counted as 60): 524.4 J/(mol K)
Rotational constants (GHz): 0.701, 0.244, 0.205

**c1n[nH]c(OC[C@@H]2CC[C@@H]3CCNCC[C@H]3C2)n1, C13H22N4O**

40
C13H22N4O
C -2.947 -4.916 0.987
N -2.732 -5.716 -0.033
N -1.710 -5.077 -0.674
C -1.383 -3.962 -0.004
O -0.395 -3.193 -0.438
C -0.178 -1.989 0.329
C -1.166 -0.898 -0.046
C -1.078 -0.506 -1.519
C 0.212 0.241 -1.827
C 0.418 1.474 -0.945
C 1.712 2.162 -1.381
C 2.224 3.309 -0.520
N 2.691 2.818 0.773
C 1.712 2.887 1.851
C 0.343 2.365 1.433
C 0.341 1.113 0.548
C -0.948 0.332 0.833
N -2.142 -3.811 1.057
H -3.710 -5.125 1.714
H -1.299 -5.455 -1.506
H 0.848 -1.713 0.101
H -0.262 -2.231 1.388
H -2.161 -1.294 0.164
H -1.168 -1.391 -2.151
H -1.930 0.139 -1.752
H 0.225 0.543 -2.877
H 1.070 -0.426 -1.696
H -0.418 2.164 -1.133
H 2.510 1.414 -1.412
H 1.572 2.522 -2.405
H 3.073 3.761 -1.034
H 1.464 4.095 -0.419
H 3.525 3.313 1.051
H 1.580 3.909 2.233
H 2.093 2.281 2.676
H -0.214 3.149 0.912
H -0.217 2.163 2.349
H 1.209 0.496 0.806
H -0.969 0.044 1.887
H -1.795 1.011 0.682

Vibrational wavenumbers, cm⁻¹: 22, 36, 51, 69, 91, 135, 176, 190, 246, 259, 290, 303, 324, 337, 350, 356, 395, 440, 472, 476, 484, 520, 550, 588, 653, 682, 719, 723, 749, 774, 813, 841, 855, 875, 899, 921, 933, 956, 969, 975, 983, 999, 1016, 1034, 1048, 1058, 1078, 1085, 1100, 1107, 1128, 1135, 1153, 1158, 1188, 1205, 1220, 1232, 1246, 1252, 1268, 1286, 1294, 1302, 1311, 1319, 1322, 1328, 1339, 1346, 1372, 1376, 1382, 1391, 1394, 1398, 1406, 1410, 1425, 1431, 1456, 1474, 1482, 1486, 1490, 1496, 1503, 1509, 1510, 1522, 1555, 1625, 2955, 2968, 2971, 3007, 3013, 3016, 3020, 3027, 3028, 3045, 3055, 3057, 3060, 3066, 3069, 3073, 3078, 3080, 3143, 3272, 3559, 3691
Zero-point energy: 9.694 eV
Entropy at 298.15 K (vibrations below 60 cm^-1 counted as 60): 528.5 J/(mol K)
Rotational constants (GHz): 1.217, 0.173, 0.163